# Vibrations of C[C@H]1C[C@H]1CCl, C5H9Cl, calculated (isolated molecules, harmonic)

Vibrational wavenumbers, cm⁻¹: 78, 146, 211, 278, 329, 397, 505, 738, 782, 797, 858, 899, 952, 1000, 1040, 1061, 1110, 1138, 1153, 1202, 1237, 1257, 1293, 1397, 1426, 1440, 1490, 1500, 1508, 1519, 3043, 3096, 3114, 3119, 3137, 3153, 3161, 3176, 3231
Zero-point energy: 341 kJ/mol
Entropy at 298.15 K (vibrations below 60 cm^-1 counted as 60): 344.4 J/(mol K)
Rotational constants (GHz): 5.056, 1.789, 1.484